Calculated bonds broken and formed (isolated molecules, 298.15 K, bond dissociation enthalpies in kJ/mol, ±2 kJ/mol)

CC(C)c1nsc(OC(F)(F)F)n1 + C (methane) -> COC(F)(F)F + CC(C)c1ncsn1; broken O-C in CC(C)c1nsc(OC(F)(F)F)n1 452, C-H in C (methane) 438; formed O-C in COC(F)(F)F 407, C-H in CC(C)c1ncsn1 469; ΔH 890 - 876 = 14 kJ/mol

CC(C)c1occ(C(C)(C)C)c1[Si](C)(C)CC(F)(F)F + ClCl (chlorine) -> Cl (hydrogen chloride) + CC(C)(C)c1coc(C(C)(C)Cl)c1[Si](C)(C)CC(F)(F)F; broken H-C in CC(C)c1occ(C(C)(C)C)c1[Si](C)(C)CC(F)(F)F 371, Cl-Cl in ClCl (chlorine) 242; formed H-Cl in Cl (hydrogen chloride) 431, C-Cl in CC(C)(C)c1coc(C(C)(C)Cl)c1[Si](C)(C)CC(F)(F)F 286; ΔH 613 - 717 = -104 kJ/mol

CC(C)c1occc1N + Br (hydrogen bromide) -> CC(C)Br + Nc1ccoc1; broken C-C in CC(C)c1occc1N 455, Br-H in Br (hydrogen bromide) 365; formed C-Br in CC(C)Br 298, C-H in Nc1ccoc1 496; ΔH 820 - 794 = 26 kJ/mol